# Vibrations (computed, isolated molecules, harmonic)

## OCc1cccc(/C=C/CBr)c1, C10H11BrO

Frequencies (harmonic, cm-1): 14, 36, 52, 90, 119, 162, 212, 266, 285, 314, 349, 395, 442, 456, 526, 601, 622, 650, 707, 777, 797, 847, 890, 912, 928, 954, 987, 997, 998, 1015, 1065, 1091, 1118, 1166, 1189, 1192, 1208, 1233, 1271, 1313, 1326, 1346, 1352, 1380, 1422, 1467, 1489, 1514, 1528, 1636, 1652, 1701, 3026, 3091, 3102, 3141, 3166, 3174, 3175, 3180, 3190, 3204, 3834
Zero-point energy: 116.3 kcal/mol
Entropy at 298.15 K (vibrations below 60 cm^-1 counted as 60): 469.6 J/(mol K)
Rotational constants (GHz): 1.700, 0.199, 0.186

## OCc1cccc(/C=C\CBr)c1, C10H11BrO

Frequencies (harmonic, cm-1): 24, 36, 50, 114, 125, 165, 237, 268, 305, 325, 388, 416, 466, 470, 528, 608, 627, 677, 722, 759, 786, 824, 908, 926, 933, 947, 986, 995, 1001, 1016, 1041, 1071, 1112, 1165, 1185, 1191, 1205, 1240, 1261, 1275, 1321, 1349, 1369, 1421, 1439, 1476, 1494, 1515, 1525, 1629, 1653, 1687, 3027, 3096, 3110, 3150, 3172, 3173, 3175, 3187, 3187, 3202, 3833
Zero-point energy: 116.6 kcal/mol
Entropy at 298.15 K (vibrations below 60 cm^-1 counted as 60): 462.1 J/(mol K)
Rotational constants (GHz): 0.984, 0.365, 0.276

## OCc1cccc(/C=C/CC(F)(F)F)c1, C11H11F3O

Frequencies (harmonic, cm-1): 8, 34, 44, 47, 76, 108, 177, 203, 249, 265, 289, 313, 364, 384, 423, 446, 473, 536, 543, 556, 617, 637, 663, 706, 756, 793, 833, 871, 907, 926, 931, 975, 991, 996, 1008, 1017, 1068, 1081, 1118, 1148, 1179, 1182, 1187, 1211, 1261, 1286, 1295, 1313, 1334, 1350, 1355, 1380, 1406, 1421, 1475, 1482, 1512, 1521, 1633, 1656, 1713, 3025, 3064, 3090, 3124, 3141, 3173, 3176, 3179, 3195, 3202, 3834
Zero-point energy: 125.7 kcal/mol
Entropy at 298.15 K (vibrations below 60 cm^-1 counted as 60): 505.9 J/(mol K)
Rotational constants (GHz): 1.106, 0.237, 0.206

## OCc1cccc(/C=C\CC(F)(F)F)c1, C11H11F3O

Frequencies (harmonic, cm-1): 20, 29, 50, 57, 110, 125, 143, 219, 234, 292, 311, 377, 389, 411, 416, 461, 477, 538, 544, 554, 612, 653, 678, 723, 759, 780, 814, 864, 906, 934, 942, 953, 995, 1000, 1003, 1016, 1044, 1064, 1120, 1138, 1176, 1181, 1191, 1208, 1251, 1275, 1289, 1313, 1326, 1344, 1372, 1387, 1420, 1439, 1472, 1484, 1514, 1525, 1633, 1652, 1704, 3027, 3067, 3095, 3136, 3154, 3176, 3178, 3181, 3196, 3212, 3833
Zero-point energy: 126.0 kcal/mol
Entropy at 298.15 K (vibrations below 60 cm^-1 counted as 60): 498.0 J/(mol K)
Rotational constants (GHz): 1.569, 0.242, 0.222